Conformers (calculated, gas phase, atoms numbered as in the SMILES, hydrogens last, machine-learned potential, ±0.4 kJ/mol)

CS[C@H]1C[C@@H](Cl)C(=O)O1

conformer: shape, ΔE (kJ/mol)
- 1: C1-S2-C3-C4 174°, 0.0
- 2: C1-S2-C3-C4 178°, 0.6
- 3: C1-S2-C3-C4 -59°, 2.4

16
CS[C@H]1C[C@@H](Cl)C(=O)O1 conformer 1, 0.0 kJ/mol
C 2.608 -0.935 -0.913
S 1.832 0.607 -0.394
C 0.304 -0.049 0.245
C -0.531 1.041 0.910
C -1.938 0.523 0.689
Cl -3.179 1.772 0.632
C -1.827 -0.243 -0.626
O -2.695 -0.548 -1.381
O -0.525 -0.578 -0.814
H 2.728 -1.607 -0.066
H 2.022 -1.409 -1.695
H 3.588 -0.676 -1.302
H 0.521 -0.875 0.924
H -0.403 1.983 0.377
H -0.272 1.182 1.954
H -2.232 -0.189 1.460

16
CS[C@H]1C[C@@H](Cl)C(=O)O1 conformer 2, 0.6 kJ/mol
C 0.547 0.820 -2.589
S -0.492 1.186 -1.164
C 0.511 0.389 0.093
C -0.094 0.560 1.490
C -0.874 -0.724 1.694
Cl -2.590 -0.576 1.242
C -0.204 -1.711 0.742
O -0.317 -2.897 0.726
O 0.602 -1.032 -0.111
H 0.617 -0.253 -2.739
H 0.069 1.276 -3.453
H 1.538 1.250 -2.461
H 1.529 0.763 0.022
H 0.712 0.607 2.222
H -0.705 1.452 1.581
H -0.849 -1.109 2.707

16
CS[C@H]1C[C@@H](Cl)C(=O)O1 conformer 3, 2.4 kJ/mol
C 1.986 1.206 0.734
S 1.725 1.054 -1.041
C 0.122 0.266 -1.072
C 0.002 -1.084 -0.372
C -1.472 -1.117 -0.024
Cl -1.882 -2.126 1.361
C -1.796 0.355 0.216
O -2.691 0.826 0.842
O -0.874 1.104 -0.443
H 1.124 1.679 1.199
H 2.849 1.856 0.852
H 2.201 0.249 1.202
H -0.127 0.186 -2.132
H 0.586 -1.093 0.546
H 0.326 -1.904 -1.006
H -2.079 -1.456 -0.863

CS[C@H]1C[C@H](F)C(=O)O1

- 1: C1-S2-C3-C4 -175°, 0.0
- 2: C1-S2-C3-C4 175°, 2.5
- 3: C1-S2-C3-C4 -59°, 7.2
- 4: C1-S2-C3-C4 76°, 13.2
- 5: C1-S2-C3-C4 74°, 17.4

16
CS[C@H]1C[C@H](F)C(=O)O1 conformer 1, 0.0 kJ/mol
C -1.835 0.899 -1.803
S -0.403 1.437 -0.855
C 0.368 -0.169 -0.593
C 1.579 -0.015 0.325
C 0.943 -0.165 1.690
F 1.786 -0.716 2.618
C -0.237 -1.096 1.422
O -0.838 -1.760 2.205
O -0.515 -1.075 0.090
H -2.433 0.205 -1.219
H -2.420 1.789 -2.023
H -1.522 0.436 -2.737
H 0.590 -0.630 -1.551
H 2.103 0.925 0.179
H 2.268 -0.845 0.170
H 0.565 0.779 2.082

16
CS[C@H]1C[C@H](F)C(=O)O1 conformer 2, 2.5 kJ/mol
C -0.135 0.964 2.719
S -0.331 1.621 1.052
C -0.328 0.090 0.143
C -0.615 0.326 -1.338
C 0.140 -0.798 -1.997
F -0.634 -1.949 -2.008
C 1.300 -1.048 -1.032
O 2.330 -1.605 -1.257
O 0.973 -0.538 0.181
H -0.954 0.290 2.960
H 0.818 0.454 2.814
H -0.161 1.814 3.396
H -1.033 -0.608 0.594
H -1.675 0.317 -1.573
H -0.183 1.280 -1.645
H 0.487 -0.611 -3.008

16
CS[C@H]1C[C@H](F)C(=O)O1 conformer 3, 7.2 kJ/mol
C -1.053 -2.199 -0.180
S -2.103 -0.774 0.151
C -0.907 0.548 0.041
C 0.285 0.491 0.994
C 1.330 1.275 0.245
F 1.135 2.634 0.446
C 0.979 0.984 -1.215
O 1.687 1.071 -2.171
O -0.319 0.598 -1.280
H -0.479 -2.035 -1.090
H -0.396 -2.430 0.654
H -1.726 -3.038 -0.336
H -1.483 1.462 0.186
H 0.060 0.909 1.971
H 0.625 -0.538 1.112
H 2.365 1.041 0.471

16
CS[C@H]1C[C@H](F)C(=O)O1 conformer 4, 13.2 kJ/mol
C -1.743 1.749 0.966
S -1.720 0.434 -0.264
C 0.054 0.482 -0.652
C 0.940 -0.165 0.410
C 0.886 -1.619 -0.001
F 2.018 -2.315 0.327
C 0.732 -1.533 -1.517
O 0.987 -2.361 -2.331
O 0.246 -0.300 -1.834
H -2.779 1.869 1.270
H -1.149 1.498 1.842
H -1.394 2.684 0.533
H 0.335 1.506 -0.887
H 1.967 0.186 0.302
H 0.596 0.025 1.422
H 0.024 -2.141 0.414

CS[C@H]1C[C@@H](F)C(=O)O1

- 1: C1-S2-C3-C4 175°, 0.0
- 2: C1-S2-C3-C4 -179°, 1.7
- 3: C1-S2-C3-C4 -60°, 2.7
- 4: C1-S2-C3-C4 -58°, 5.8
- 5: C1-S2-C3-C4 70°, 14.9

16
CS[C@H]1C[C@@H](F)C(=O)O1 conformer 1, 0.0 kJ/mol
C -2.086 -1.558 -1.255
S -1.832 0.129 -0.677
C -0.078 0.057 -0.377
C 0.477 1.423 0.015
C 1.638 1.039 0.904
F 1.921 1.970 1.863
C 1.175 -0.273 1.532
O 1.558 -0.774 2.541
O 0.229 -0.822 0.730
H -3.137 -1.645 -1.518
H -1.850 -2.267 -0.467
H -1.482 -1.755 -2.138
H 0.422 -0.353 -1.256
H -0.255 1.965 0.616
H 0.751 2.020 -0.848
H 2.550 0.845 0.336

16
CS[C@H]1C[C@@H](F)C(=O)O1 conformer 2, 1.7 kJ/mol
C -1.287 -1.336 -2.032
S -0.120 -1.585 -0.683
C -0.564 -0.158 0.311
C 0.300 -0.077 1.572
C 1.421 0.853 1.169
F 2.503 0.151 0.676
C 0.822 1.664 0.018
O 1.256 2.661 -0.470
O -0.331 1.077 -0.391
H -1.087 -0.394 -2.534
H -1.142 -2.156 -2.729
H -2.311 -1.358 -1.663
H -1.630 -0.181 0.519
H 0.671 -1.043 1.902
H -0.278 0.376 2.376
H 1.777 1.508 1.959

16
CS[C@H]1C[C@@H](F)C(=O)O1 conformer 3, 2.7 kJ/mol
C -0.570 -2.063 -1.138
S 0.095 -0.718 -2.134
C 0.491 0.470 -0.859
C -0.661 0.960 0.015
C 0.062 1.347 1.284
F -0.712 1.261 2.407
C 1.212 0.347 1.331
O 1.822 -0.027 2.282
O 1.461 -0.077 0.065
H 0.135 -2.332 -0.355
H -0.680 -2.906 -1.816
H -1.542 -1.823 -0.717
H 0.962 1.297 -1.391
H -1.214 1.766 -0.456
H -1.343 0.143 0.247
H 0.481 2.355 1.234

16
CS[C@H]1C[C@@H](F)C(=O)O1 conformer 4, 5.8 kJ/mol
C -2.071 0.592 -0.219
S -1.469 -0.424 -1.578
C 0.174 -0.841 -0.991
C 1.121 0.331 -0.676
C 1.254 0.338 0.829
F 0.497 1.339 1.411
C 0.674 -1.006 1.270
O 0.680 -1.462 2.372
O 0.120 -1.636 0.209
H -1.500 1.510 -0.111
H -2.059 0.031 0.713
H -3.100 0.837 -0.468
H 0.576 -1.483 -1.770
H 2.090 0.147 -1.136
H 0.742 1.280 -1.045
H 2.272 0.448 1.191

CS[C@H]1C[C@H](F)OC1=O

- 1: C1-S2-C3-C4 173°, 0.0
- 2: C1-S2-C3-C4 -70°, 3.0
- 3: C1-S2-C3-C4 65°, 7.5

16
CS[C@H]1C[C@H](F)OC1=O conformer 1, 0.0 kJ/mol
C -0.860 1.961 1.776
S -0.674 1.719 0.001
C -0.285 -0.036 -0.047
C -0.250 -0.557 -1.478
C 0.813 -1.634 -1.398
F 0.239 -2.818 -1.000
O 1.717 -1.233 -0.408
C 1.110 -0.366 0.468
O 1.658 0.021 1.451
H -1.151 3.000 1.910
H 0.077 1.770 2.288
H -1.647 1.319 2.166
H -1.004 -0.587 0.563
H 0.083 0.228 -2.157
H -1.196 -0.956 -1.828
H 1.370 -1.830 -2.308

16
CS[C@H]1C[C@H](F)OC1=O conformer 2, 3.0 kJ/mol
C -2.065 0.841 -0.837
S -1.857 0.436 0.904
C -0.101 0.063 0.943
C 0.358 -1.218 0.256
C 1.784 -0.875 -0.121
F 2.617 -1.139 0.940
O 1.809 0.505 -0.364
C 0.775 1.128 0.292
O 0.644 2.309 0.281
H -3.128 1.018 -0.980
H -1.765 0.018 -1.482
H -1.515 1.745 -1.088
H 0.162 0.045 2.002
H 0.313 -2.097 0.891
H -0.223 -1.400 -0.647
H 2.192 -1.379 -0.991

16
CS[C@H]1C[C@H](F)OC1=O conformer 3, 7.5 kJ/mol
C -0.931 -2.416 0.356
S 0.753 -1.821 0.127
C 0.356 -0.168 -0.460
C -0.349 0.762 0.520
C 0.188 2.116 0.097
F -0.574 2.613 -0.934
O 1.485 1.898 -0.380
C 1.640 0.590 -0.769
O 2.648 0.188 -1.251
H -1.458 -1.846 1.118
H -1.481 -2.385 -0.583
H -0.851 -3.449 0.683
H -0.201 -0.242 -1.396
H -1.432 0.737 0.467
H -0.026 0.543 1.538
H 0.232 2.879 0.867

CS[C@H]1C[C@@H](F)OC1=O

- 1: C1-S2-C3-C4 177°, 0.0
- 2: C1-S2-C3-C4 -69°, 4.8
- 3: C1-S2-C3-C4 172°, 8.4
- 4: C1-S2-C3-C4 -70°, 9.8
- 5: C1-S2-C3-C4 74°, 11.5

16
CS[C@H]1C[C@@H](F)OC1=O conformer 1, 0.0 kJ/mol
C 1.205 -1.193 -2.059
S 0.838 0.415 -1.337
C 0.440 -0.095 0.356
C 0.144 1.116 1.230
C -1.369 1.239 1.145
F -1.724 2.077 0.122
O -1.863 -0.041 0.861
C -0.873 -0.853 0.371
O -1.086 -1.976 0.035
H 1.464 -1.004 -3.098
H 0.338 -1.846 -2.012
H 2.051 -1.656 -1.556
H 1.237 -0.729 0.737
H 0.628 2.032 0.900
H 0.431 0.915 2.261
H -1.861 1.598 2.043

16
CS[C@H]1C[C@@H](F)OC1=O conformer 2, 4.8 kJ/mol
C -1.981 -0.219 0.854
S -0.825 0.905 1.658
C 0.541 0.919 0.478
C 1.363 -0.361 0.330
C 1.001 -0.877 -1.055
F 0.051 -1.867 -0.966
O 0.448 0.190 -1.769
C 0.074 1.219 -0.939
O -0.508 2.171 -1.347
H -2.298 0.175 -0.110
H -2.843 -0.270 1.514
H -1.561 -1.214 0.735
H 1.150 1.761 0.802
H 2.427 -0.139 0.365
H 1.137 -1.107 1.086
H 1.824 -1.284 -1.634

16
CS[C@H]1C[C@@H](F)OC1=O conformer 3, 8.4 kJ/mol
C 2.231 1.170 1.218
S 1.336 -0.392 1.192
C 0.224 -0.106 -0.191
C -0.533 -1.372 -0.568
C -1.895 -0.857 -1.005
F -2.892 -1.652 -0.528
O -2.058 0.421 -0.435
C -0.890 0.889 0.097
O -0.823 1.944 0.646
H 2.755 1.326 0.277
H 2.962 1.086 2.019
H 1.555 1.994 1.420
H 0.795 0.286 -1.035
H -0.043 -1.962 -1.336
H -0.688 -1.998 0.311
H -2.038 -0.778 -2.081

16
CS[C@H]1C[C@@H](F)OC1=O conformer 4, 9.8 kJ/mol
C 1.314 -0.110 1.944
S 1.461 1.300 0.835
C 0.120 0.952 -0.307
C 0.290 -0.237 -1.244
C -1.134 -0.720 -1.465
F -1.200 -2.081 -1.430
O -1.909 -0.232 -0.393
C -1.221 0.679 0.360
O -1.677 1.153 1.351
H 2.139 -0.025 2.646
H 1.410 -1.054 1.412
H 0.373 -0.071 2.489
H -0.006 1.877 -0.875
H 0.796 0.012 -2.171
H 0.837 -1.040 -0.752
H -1.593 -0.402 -2.399

CS[C@H]1C[C@H](N(C)C)OC1=O

- 1: C1-S2-C3-C4 -175°; C4-C5-N6-C7 -64°, 0.0
- 2: C1-S2-C3-C4 173°; C4-C5-N6-C7 -56°, 3.3
- 3: C1-S2-C3-C4 -176°; C4-C5-N6-C7 62°, 8.9
- 4: C1-S2-C3-C4 64°; C4-C5-N6-C7 177°, 11.4
- 5: C1-S2-C3-C4 74°; C4-C5-N6-C7 -63°, 11.6